Distorted molecules: calculated positions (Å), displacements from the relaxed shape (Å), forces (kcal/mol/Å, ±0.2) and work on the way back, half of force times distance (kcal/mol); atoms in the order of the SMILES, hydrogens last

N#CC[C@H](C=O)[C@@H]1CO1

atom x y z dx dy dz Fx Fy Fz work
N1 1.522 -2.282 1.774 0.199 -0.026 0.129 -204.5 51.3 -106.2 27.9
C2 0.411 -1.979 1.163 0.004 -0.112 0.107 206.5 -47.8 84.9 -7.6
C3 -0.612 -1.353 0.313 0.116 -0.032 -0.001 -65.6 -0.3 78.7 3.8
C4 -0.429 0.096 0.207 0.166 -0.095 0.063 -116.5 127.7 48.7 14.2
C5 -1.790 0.871 -0.496 0.038 0.109 0.024 -37.4 -236.2 12.8 13.4
O6 -2.696 -0.001 -0.800 0.086 -0.097 0.040 59.7 96.0 22.5 1.6
C7 0.597 0.756 -0.501 -0.024 0.187 0.164 -26.7 -339.7 -163.4 44.8
C8 1.898 0.836 0.015 0.017 -0.077 0.027 -3.0 16.0 115.7 -0.9
O9 1.048 1.858 -0.503 0.020 -0.072 0.053 59.6 270.8 17.5 8.7
H10 -0.748 -1.627 -0.669 0.036 0.181 -0.009 2.6 -45.1 -47.8 3.8
H11 -1.695 -1.538 0.872 -0.044 0.023 0.036 61.2 10.9 -35.8 1.9
H12 -0.454 0.604 1.175 0.043 -0.075 0.057 2.4 -6.3 15.0 -0.7
H13 -1.783 1.798 -0.900 0.013 -0.048 -0.191 1.9 76.1 -19.8 -0.1
H14 0.727 0.099 -1.596 0.072 -0.073 0.079 -17.8 38.7 42.5 0.4
H15 1.781 0.833 1.167 -0.151 -0.051 0.099 32.9 1.5 -45.8 4.8
H16 2.748 0.724 -0.543 -0.063 -0.045 0.001 44.7 -13.5 -19.4 1.1

Sum of the work: 117.1 kcal/mol. Energy above the relaxed shape: 119.9 kcal/mol

O=C(O)COC(=O)/C=C/Cl

atom x y z dx dy dz Fx Fy Fz work
O1 2.037 0.567 1.041 0.038 0.053 0.027 -39.3 -60.2 6.5 2.3
C2 1.566 -0.523 1.388 -0.023 0.015 -0.021 73.1 53.0 31.2 0.8
O3 1.952 -1.076 2.597 0.032 0.011 0.006 -36.8 -19.1 -37.3 0.8
C4 0.699 -1.475 0.647 0.049 -0.019 -0.013 -57.9 27.1 14.0 1.8
O5 0.230 -0.858 -0.544 -0.002 0.011 0.012 13.7 -17.2 -16.0 0.2
C6 -0.672 0.115 -0.416 0.002 -0.009 -0.011 -15.7 19.2 51.9 0.4
O7 -1.123 0.440 0.688 0.021 0.005 0.030 12.1 -9.8 -47.7 0.6
C8 -0.986 0.726 -1.730 0.011 -0.002 -0.021 -10.3 -5.1 35.7 0.4
C9 -1.878 1.705 -1.754 0.001 -0.020 -0.009 -17.1 19.8 24.8 0.3
Cl10 -2.310 2.511 -3.191 0.025 0.003 0.005 -2.6 1.9 -5.0 0.0
H11 2.518 -0.467 3.036 -0.004 0.003 0.011 16.9 22.3 8.3 0.0
H12 1.196 -2.375 0.384 0.019 -0.006 -0.015 12.7 -13.6 -5.9 -0.2
H13 -0.187 -1.701 1.307 0.011 -0.007 0.007 22.6 1.8 -13.1 -0.1
H14 -0.525 0.318 -2.580 -0.019 -0.035 0.014 12.1 -6.2 -22.1 0.2
H15 -2.385 2.099 -0.831 -0.028 0.000 0.022 16.6 -13.7 -25.2 0.5

Sum of the work: 7.9 kcal/mol. Energy above the relaxed shape: 8.0 kcal/mol

C/C=C\CC(F)(F)F

atom x y z dx dy dz Fx Fy Fz work
C1 0.989 0.481 -1.764 -0.007 -0.082 -0.022 95.9 207.1 146.0 10.4
C2 0.695 -0.663 -1.172 0.048 0.108 -0.009 -23.1 -201.6 74.4 11.8
C3 -0.182 -0.922 -0.152 0.038 0.102 0.028 -27.2 -54.1 -53.0 4.0
C4 -1.205 0.076 0.464 -0.164 0.080 -0.084 157.9 -148.8 89.6 22.7
C5 -0.238 0.316 1.894 0.236 -0.007 -0.011 -376.7 -109.0 35.4 44.3
F6 -0.355 -0.767 2.777 0.010 -0.002 0.100 46.0 11.3 -39.7 1.8
F7 -1.239 1.130 2.579 0.016 -0.064 0.020 14.5 9.7 -5.2 0.2
F8 0.718 0.951 1.910 -0.025 0.079 0.089 225.0 98.2 -11.3 -0.6
H9 2.146 0.824 -1.642 0.092 0.053 -0.055 -54.0 -19.1 -1.4 3.0
H10 0.862 0.545 -2.680 0.039 -0.024 0.138 -29.6 3.6 -201.9 14.6
H11 0.403 1.389 -1.327 -0.028 0.011 -0.028 21.9 -31.3 -14.2 0.3
H12 1.283 -1.597 -1.619 0.113 0.022 -0.029 -30.7 41.2 28.3 1.7
H13 -0.394 -2.070 0.030 -0.051 -0.021 -0.117 14.2 59.3 1.5 1.1
H14 -1.057 0.929 0.058 0.057 -0.006 0.054 -4.2 133.3 -66.2 2.3
H15 -2.123 -0.400 0.597 -0.071 -0.028 -0.120 -30.0 0.2 17.6 0.0

Sum of the work: 117.5 kcal/mol. Energy above the relaxed shape: 116.3 kcal/mol

N#CCC(=O)C(=O)c1ccc(N)cc1

atom x y z dx dy dz Fx Fy Fz work
N1 -5.443 -0.585 1.837 0.000 0.000 0.000 0.7 -0.2 -0.7 0.0
C2 -4.611 -0.772 1.058 0.000 0.000 0.000 -1.0 0.3 0.9 0.0
C3 -3.567 -1.027 0.075 0.000 0.000 0.000 0.4 -0.9 -0.2 0.0
C4 -2.373 -0.099 0.249 0.000 0.000 0.000 0.0 1.3 1.1 0.0
O5 -2.355 0.816 1.033 0.000 0.000 0.000 0.0 -1.0 -0.9 0.0
C6 -1.236 -0.383 -0.745 0.000 0.000 0.000 0.2 -0.1 0.7 0.0
O7 -1.573 -0.899 -1.797 0.000 0.000 0.000 -0.2 -0.1 -0.5 0.0
C8 0.149 -0.025 -0.425 0.000 0.000 0.000 -0.6 0.2 -0.3 0.0
C9 1.112 -0.196 -1.430 0.000 0.000 0.000 -1.2 0.4 2.5 0.0
C10 2.438 0.098 -1.197 0.000 0.000 0.000 -99.0 18.7 106.8 0.0
C11 2.848 0.571 0.059 0.000 0.000 0.000 -3.0 -0.1 1.3 0.0
N12 4.180 0.819 0.308 0.000 0.000 0.000 -0.5 -0.3 -0.4 0.0
C13 1.892 0.732 1.068 0.000 0.000 0.000 1.5 0.6 0.7 0.0
C14 0.561 0.443 0.829 0.000 0.000 0.000 -1.2 -0.2 0.2 0.0
H15 -3.230 -2.063 0.143 0.000 0.000 0.000 -0.2 0.7 -0.1 0.0
H16 -3.953 -0.902 -0.936 0.000 0.000 0.000 0.1 -0.1 0.0 0.0
H17 0.792 -0.564 -2.394 0.000 0.000 0.000 0.2 0.0 -0.2 0.0
H18 3.084 -0.023 -1.887 -0.089 0.017 0.094 103.0 -19.3 -110.4 9.9
H19 4.764 0.977 -0.493 0.000 0.000 0.000 0.4 0.3 0.2 0.0
H20 4.386 1.423 1.084 0.000 0.000 0.000 0.2 0.0 -0.1 0.0
H21 2.200 1.088 2.042 0.000 0.000 0.000 -0.3 -0.1 -0.2 0.0
H22 -0.160 0.591 1.617 0.000 0.000 0.000 0.5 -0.1 -0.5 0.0

Sum of the work: 9.9 kcal/mol. Energy above the relaxed shape: 8.6 kcal/mol

Nc1ccc(/C=C\OCc2ccc(F)cc2)cc1

atom x y z dx dy dz Fx Fy Fz work
N1 3.918 -0.243 3.608 -0.007 -0.018 0.033 -6.0 24.2 -69.8 1.3
C2 2.694 0.172 2.939 0.004 0.021 -0.101 -12.5 -68.7 153.7 8.5
C3 2.600 0.792 1.776 -0.014 0.018 -0.016 69.3 10.5 -30.2 0.1
C4 1.429 1.069 1.225 0.040 -0.025 -0.002 -78.3 50.5 -67.5 2.1
C5 0.255 0.789 1.918 0.067 -0.010 0.030 -60.8 48.5 -100.6 3.8
C6 -1.140 1.062 1.433 0.000 -0.022 0.083 22.1 10.0 -78.9 3.4
C7 -1.461 1.365 0.123 0.024 -0.107 0.006 -22.2 25.6 13.5 1.6
O8 -0.615 1.749 -0.926 -0.033 0.000 -0.059 16.5 -9.3 91.7 3.0
C9 -1.120 1.527 -2.139 -0.038 0.007 0.036 -15.0 -6.5 -85.0 1.3
C10 -1.301 0.092 -2.558 -0.043 0.038 -0.078 21.4 -47.0 31.0 2.6
C11 -0.544 -0.878 -1.805 -0.021 0.032 -0.012 11.5 -54.3 -4.4 1.0
C12 -0.645 -2.349 -2.084 0.026 -0.090 0.008 -12.5 134.0 -3.0 6.2
C13 -1.548 -2.596 -3.094 0.008 0.027 -0.004 27.3 -75.3 25.1 1.0
F14 -1.761 -3.892 -3.382 -0.057 0.034 0.003 1.2 -24.7 -1.8 0.5
C15 -2.282 -1.777 -3.815 0.020 -0.084 -0.025 -41.4 144.9 -33.0 6.1
C16 -2.165 -0.316 -3.583 -0.015 0.033 -0.112 71.1 -119.4 70.3 6.4
C17 0.314 0.225 3.084 0.034 0.043 -0.057 -38.9 -67.5 142.5 6.2
C18 1.476 -0.136 3.684 -0.025 0.006 -0.025 70.6 7.8 -23.5 0.6
H19 3.900 -0.304 4.592 -0.031 0.006 0.015 -7.8 3.2 20.7 -0.3
H20 4.723 0.292 3.276 0.024 -0.040 0.023 -8.5 -9.0 8.0 -0.2
H21 3.518 1.062 1.318 -0.009 0.050 0.056 14.1 6.4 -16.2 0.4
H22 1.312 1.648 0.257 -0.050 0.059 -0.012 11.0 -22.2 29.9 1.1
H23 -2.021 0.901 2.038 -0.051 -0.039 0.008 7.8 -1.1 7.5 0.1
H24 -2.511 1.600 -0.203 0.015 -0.007 -0.044 18.8 -15.0 16.9 0.2
H25 -0.354 1.915 -2.813 -0.004 -0.055 0.031 -5.9 9.2 -4.7 0.3
H26 -2.079 2.021 -2.359 -0.046 -0.025 -0.051 3.1 8.7 7.9 0.4
H27 0.184 -0.569 -0.984 0.027 0.036 0.025 -28.1 -5.6 -28.9 0.8
H28 -0.058 -3.051 -1.562 0.058 -0.031 0.003 6.4 -16.8 7.6 -0.5
H29 -3.036 -2.050 -4.543 -0.046 -0.028 0.013 8.1 -13.6 3.7 0.0
H30 -2.758 0.379 -3.963 -0.023 -0.012 0.037 -60.3 59.3 -50.8 0.6
H31 -0.606 -0.022 3.699 0.023 0.030 0.019 20.2 11.6 -25.0 -0.2
H32 1.541 -0.597 4.667 0.004 0.030 -0.010 -2.2 1.6 -6.7 -0.1

Sum of the work: 58.3 kcal/mol. Energy above the relaxed shape: 58.0 kcal/mol